# Enthalpies of isomers, computed (gas phase, 298.15 K)

## C12H13ClO3 (±3 kJ/mol)

isomer	enthalpy above the lowest of these (kJ/mol)
COCCC(=O)C(=O)Cc1ccc(Cl)cc1	26
COc1ccc(CC(=O)/C=C(\O)CCl)cc1	0

## C18H24N3OPS (±1.4 kJ/mol)

isomer	enthalpy above the lowest of these (kJ/mol)
C[P@](CC#CC(C)(C)CCCO)[C@@H]1S[C@H](C#N)Cc2nnccc21	13
C[P@](CC#CC(C)(C)CCCO)[C@H]1S[C@@H](C#N)Cc2nnccc21	17
C[P@](CC#CC(C)(C)CCCO)[C@H]1S[C@H](C#N)Cc2nnccc21	0
C[P@](CC#CC(C)(C)CCCO)[C@@H]1S[C@@H](C#N)Cc2nnccc21	20

## C8H11FO (±0.8 kJ/mol)

isomer	enthalpy above the lowest of these (kJ/mol)
C=C[C@H]1CC[C@H](CF)C1=O	0
C=C[C@H]1CC[C@@H](CF)C1=O	4